# Enthalpies of isomers (computed, isolated molecules, 298.15 K)

## C8H9ClN2O (±2 kJ/mol)

isomer: enthalpy above the lowest of these (kJ/mol)
- O=C(Cc1ccncc1)NCCl: 0
- O=C(CCl)NCc1ccncc1: 6
- N#C[C@@](N)(CCl)Cc1ccco1: 113
- N#C[C@@](N)(CCCl)c1ccco1: 126
- Nc1ccc(C/C(Cl)=N/O)cc1: 157

## C9H16O (±0.8 kJ/mol)

- CC(C)/C=C/[C@@H](O)C1CC1: 0
- CC(C)/C=C\[C@@H](O)C1CC1: 6

## C15H25NO3S (±1.3 kJ/mol)

- CO[C@@H]1C[C@@H](CC(=O)[C@H]2CN[C@@H]3SCC[C@@H]3C2)CCO1: 0
- CO[C@@H]1C[C@@H](CC(=O)[C@H]2CN[C@H]3SCC[C@H]3C2)CCO1: 1
- CO[C@@H]1C[C@H](CC(=O)[C@@H]2CN[C@H]3SCC[C@H]3C2)CCO1: 8
- CO[C@@H]1C[C@H](CC(=O)[C@@H]2CN[C@@H]3SCC[C@@H]3C2)CCO1: 17

## C7H9NO2 (±0.8 kJ/mol)

- CC(=O)/C=C/C=C/C(N)=O: 0
- CC(=O)/C=C/C=C\C(N)=O: 3
- CC(=O)/C=C\C=C\C(N)=O: 10
- CC(=O)/C=C\C=C/C(N)=O: 15

## C8H14F3NO (±2 kJ/mol)

- CC(C)(C)CNC(=O)CC(F)(F)F: 0
- CC(C)(C)CC(=O)NCC(F)(F)F: 3
- CC(=O)NCCCCCC(F)(F)F: 8
- CC(C)CC(=O)N(C)CC(F)(F)F: 42
- CC(C)CN(C)C(=O)CC(F)(F)F: 45
- CC(C)(C)COC(=N)CC(F)(F)F: 70
- CC(C)(C)CC(=N)OCC(F)(F)F: 76
- CC(C)[C@@H]1CN(C(F)(F)F)CCO1: 99
- CO/C(CC(C)C)=N/CC(F)(F)F: 108
- CN(C)[C@@H]1CC[C@@H](OC(F)(F)F)C1: 118
- CC(C)N1CCO[C@@H](C(F)(F)F)C1: 135
- CC(C)/C=C/N(C)COC(F)(F)F: 146

## C12H17N (±1 kJ/mol)

- CC(C)C/C=N/Cc1ccccc1: 0
- CC(C)C/C=N\Cc1ccccc1: 11

## C11H16FN5O2S2 (±1.3 kJ/mol)

- CNc1cc(O[C@@H](SCNC(C)=O)[C@H]2S[C@@H]2N)c(F)nn1: 0
- CNc1cc(O[C@@H](SCNC(C)=O)[C@@H]2S[C@H]2N)c(F)nn1: 8
- CNc1cc(O[C@@H](SCNC(C)=O)[C@@H]2S[C@@H]2N)c(F)nn1: 11
- CNc1cc(O[C@@H](SCNC(C)=O)[C@H]2S[C@H]2N)c(F)nn1: 13

## C8H13NSi (±0.8 kJ/mol)

- C=C[C@@H](C#CC)N/C=C/[SiH3]: 0
- C=C[C@@H](C#CC)N/C=C\[SiH3]: 6